Electron affinities of radicals, calculated (isolated molecules, 298.15 K, from a machine-learned potential, ±2 kJ/mol):

radical: anion | electron affinity (kJ/mol)
C[C]1CC(C(C)C)OC1=O: C[C-]1CC(C(C)C)OC1=O | 150.6
NC[C](CCCO)C(N)=O: NC[C-](CCCO)C(N)=O | 163.3
CC[C](Cc1cccs1)C(=O)O: CC[C-](Cc1cccs1)C(=O)O | 175.5
[CH2]C(=O)Oc1c[nH]c(C(=O)OC)n1: [CH2-]C(=O)Oc1c[nH]c(C(=O)OC)n1 | 214.0
[CH2]C(=O)NC(=O)CCC(=O)OC(C)=O: [CH2-]C(=O)NC(=O)CCC(=O)OC(C)=O | 245.7
CC(=O)NC(=O)[CH]CC(=O)OC(C)=O: CC(=O)NC(=O)[CH-]CC(=O)OC(C)=O | 267.5
[CH2]C(=O)OC(=O)CCC(=O)NC(C)=O: [CH2-]C(=O)OC(=O)CCC(=O)NC(C)=O | 285.4
CC(=O)NC(=O)C[CH]C(=O)OC(C)=O: CC(=O)NC(=O)C[CH-]C(=O)OC(C)=O | 298.0
COC(=O)C1=NC(OC(C)=O)=C[N]1: COC(=O)c1nc(OC(C)=O)c[n-]1 | 322.7
[NH]C(=O)C(CN)CCCO: [NH-]C(=O)C(CN)CCCO | 328.4
CCC(Cc1cccs1)C([O])=O: CCC(Cc1cccs1)C(=O)[O-] | 344.4
CC(=O)[N]C(=O)CCC(=O)OC(C)=O: CC(=O)[N-]C(=O)CCC(=O)OC(C)=O | 382.4